**Computed bond dissociation enthalpy by substituent (isolated molecules, 298.15 K, ±0.02 eV)**

substituent	molecule	product	bond dissociation enthalpy (eV)
2-furyl	c1coc(CCC2CC2)c1	[CH](CC1CC1)c1ccco1 + [H]	3.708
4-fluorophenyl	Fc1ccc(CCC2CC2)cc1	Fc1ccc([CH]CC2CC2)cc1 + [H]	3.859
amino	NCCC1CC1	N[CH]CC1CC1 + [H]	3.972
cyclobutyl	C1CC(CCC2CC2)C1	[CH](CC1CC1)C1CCC1 + [H]	4.270
methyl	CCCC1CC1	C[CH]CC1CC1 + [H]	4.282
2-oxopropyl	CC(=O)CCCC1CC1	CC(=O)C[CH]CC1CC1 + [H]	4.294
benzyl	c1ccc(CCCC2CC2)cc1	[CH](Cc1ccccc1)CC1CC1 + [H]	4.306
ethyl	CCCCC1CC1	CC[CH]CC1CC1 + [H]	4.308
fluoromethyl	FCCCC1CC1	FC[CH]CC1CC1 + [H]	4.335
H	CCC1CC1	[CH2]CC1CC1 + [H]	4.397

substituent	molecule	product	bond dissociation enthalpy (eV)
4-aminophenyl	N#CC(COc1ccccc1)c1ccc(N)cc1	N#C[CH]c1ccc(N)cc1 + [CH2]Oc1ccccc1	2.909
vinyl	C=CC(C#N)COc1ccccc1	C=C[CH]C#N + [CH2]Oc1ccccc1	2.946
carboxy	N#CC(COc1ccccc1)C(=O)O	N#C[CH]C(=O)O + [CH2]Oc1ccccc1	3.308
carboxymethyl	N#CC(COc1ccccc1)CC(=O)O	N#C[CH]CC(=O)O + [CH2]Oc1ccccc1	3.470
isopropyl	CC(C)C(C#N)COc1ccccc1	CC(C)[CH]C#N + [CH2]Oc1ccccc1	3.472
H	N#CCCOc1ccccc1	[CH2]C#N + [CH2]Oc1ccccc1	3.502
cyanomethyl	N#CCC(C#N)COc1ccccc1	N#C[CH]CC#N + [CH2]Oc1ccccc1	3.528